Computed conformers (gas phase, atoms numbered as in the SMILES, hydrogens last, ±0.1 kcal/mol)

**C[S@@](=O)[C@H]1NC(=O)[C@@H]1c1ccco1**

conformer: shape | energy above the lowest (kcal/mol)
1: C1-S2-C4-N5 -176°; C6-C8-C9-C10 9° | 0.00
2: C1-S2-C4-N5 -55°; C6-C8-C9-C10 7° | 1.63

**C[S@@](=O)[C@@H]1NC(=O)[C@@H]1c1ccncc1**

1: C1-S2-C4-N5 -176°; C6-C8-C9-C10 156° | 0.00
2: C1-S2-C4-N5 -82°; C6-C8-C9-C10 166° | 1.42
3: C1-S2-C4-N5 61°; C6-C8-C9-C10 21° | 2.85

**C[S@@](=O)[C@@H]1NC(=O)[C@H]1c1ccncc1**

1: C1-S2-C4-N5 -178°; C6-C8-C9-C10 -144° | 0.00
2: C1-S2-C4-N5 -179°; C6-C8-C9-C10 135° | 0.09
3: C1-S2-C4-N5 -60°; C6-C8-C9-C10 156° | 0.60
4: C1-S2-C4-N5 -61°; C6-C8-C9-C10 12° | 0.67
5: C1-S2-C4-N5 47°; C6-C8-C9-C10 -21° | 0.68

**CS[C@@H]1C(=O)N[C@H]1B(O)O**

1: C1-S2-C3-C4 -72°; N6-C7-B8-O9 12°; C7-B8-O9-H17 -2°; C7-B8-O10-H18 -177° | 0.00
2: C1-S2-C3-C4 41°; N6-C7-B8-O9 -174°; C7-B8-O9-H17 -177°; C7-B8-O10-H18 178° | 3.62
3: C1-S2-C3-C4 -71°; N6-C7-B8-O9 5°; C7-B8-O9-H17 178°; C7-B8-O10-H18 -177° | 4.17
4: C1-S2-C3-C4 174°; N6-C7-B8-O9 2°; C7-B8-O9-H17 178°; C7-B8-O10-H18 -179° | 4.92

**CS[C@@H]1C(=O)N[C@@H]1C**

conformer: shape; energy above the lowest (kcal/mol)
1: C1-S2-C3-C4 -72°; 0.00
2: C1-S2-C3-C4 24°; 0.18
3: C1-S2-C3-C4 -175°; 1.19

**CS[C@@H]1C(=O)N[C@@H]1C(C)C**

conformer: shape | energy above the lowest (kcal/mol)
1: C1-S2-C3-C4 -71°; N6-C7-C8-C9 -178° | 0.00
2: C1-S2-C3-C4 25°; N6-C7-C8-C9 180° | 0.06
3: C1-S2-C3-C4 -153°; N6-C7-C8-C9 59° | 1.76
4: C1-S2-C3-C4 -74°; N6-C7-C8-C9 -35° | 2.22